**Bonds broken and formed (computed, gas phase, 298.15 K, bond dissociation enthalpies in kJ/mol, machine-learned potential, ±2 kJ/mol)**

CC(C)(C)N=CC=CF + F -> FF + C=CC=NC(C)(C)C
Broken: F-C in CC(C)(C)N=CC=CF 518.8, F-H in F 570.3
Formed: F-F in FF 160.4, C-H in C=CC=NC(C)(C)C 467.3
ΔH = 1089.1 - 627.7 = 461.4 kJ/mol